Vibrations (computed, gas phase, harmonic)

**CS(=O)(=O)N1CC[C@@H](C2CC2)CC1=O, C9H15NO3S**

Vibrational wavenumbers, cm⁻¹: 37, 47, 80, 111, 138, 147, 188, 201, 220, 239, 292, 326, 335, 370, 410, 428, 466, 485, 519, 550, 602, 631, 665, 781, 790, 831, 834, 872, 911, 920, 950, 982, 986, 993, 1015, 1031, 1052, 1078, 1101, 1137, 1155, 1170, 1176, 1198, 1203, 1207, 1226, 1271, 1278, 1305, 1313, 1333, 1352, 1372, 1393, 1408, 1431, 1444, 1456, 1466, 1475, 1477, 1493, 1520, 1530, 1749, 3003, 3030, 3036, 3048, 3070, 3093, 3114, 3139, 3140, 3141, 3147, 3172, 3202, 3228, 3241
Zero-point energy: 151.5 kcal/mol
Entropy at 298.15 K (vibrations below 60 cm^-1 counted as 60): 490.2 J/(mol K)
Rotational constants (GHz): 1.552, 0.328, 0.297

**O=S(=O)(N[C@@H]1CCCC[C@@H]2CCC[C@@H]21)c1cccc2ccccc12, C20H25NO2S**

Vibrational wavenumbers, cm⁻¹: 18, 29, 38, 59, 87, 108, 130, 143, 164, 177, 196, 219, 235, 250, 285, 298, 304, 329, 348, 363, 381, 397, 421, 431, 462, 471, 474, 518, 526, 532, 546, 571, 582, 597, 619, 642, 664, 694, 729, 747, 786, 804, 811, 817, 842, 846, 856, 874, 881, 897, 909, 933, 952, 961, 974, 978, 982, 998, 1002, 1005, 1010, 1021, 1042, 1046, 1058, 1078, 1084, 1103, 1112, 1130, 1159, 1164, 1167, 1186, 1187, 1198, 1213, 1220, 1224, 1232, 1237, 1256, 1268, 1290, 1292, 1307, 1309, 1327, 1339, 1345, 1351, 1354, 1373, 1377, 1381, 1386, 1389, 1400, 1403, 1403, 1405, 1422, 1462, 1470, 1486, 1488, 1492, 1493, 1495, 1502, 1510, 1515, 1548, 1618, 1638, 1670, 2994, 3009, 3011, 3019, 3026, 3033, 3037, 3037, 3045, 3054, 3060, 3068, 3070, 3085, 3088, 3093, 3110, 3177, 3179, 3189, 3203, 3205, 3219, 3233, 3583
Zero-point energy: 263.5 kcal/mol
Entropy at 298.15 K (vibrations below 60 cm^-1 counted as 60): 608.4 J/(mol K)
Rotational constants (GHz): 0.356, 0.199, 0.164

**O=S(=O)(N[C@@H]1CCCC[C@@H]2CCC[C@H]21)c1cccc2ccccc12, C20H25NO2S**

Vibrational wavenumbers, cm⁻¹: 23, 32, 35, 60, 83, 104, 121, 150, 173, 180, 195, 202, 220, 266, 279, 300, 303, 318, 340, 346, 386, 418, 433, 453, 469, 478, 485, 510, 522, 527, 544, 570, 588, 596, 628, 644, 669, 694, 751, 770, 787, 804, 812, 820, 828, 843, 866, 879, 886, 893, 917, 934, 951, 955, 969, 982, 986, 997, 1000, 1010, 1015, 1032, 1046, 1049, 1075, 1083, 1092, 1097, 1111, 1135, 1155, 1160, 1163, 1164, 1186, 1197, 1212, 1224, 1229, 1237, 1241, 1255, 1272, 1287, 1290, 1304, 1311, 1329, 1333, 1349, 1351, 1358, 1372, 1372, 1378, 1390, 1396, 1398, 1401, 1406, 1414, 1420, 1444, 1470, 1487, 1492, 1493, 1494, 1496, 1502, 1503, 1514, 1547, 1617, 1636, 1669, 2981, 3003, 3011, 3014, 3018, 3023, 3028, 3039, 3040, 3050, 3057, 3067, 3076, 3090, 3091, 3106, 3106, 3177, 3180, 3190, 3201, 3206, 3215, 3218, 3560
Zero-point energy: 263.6 kcal/mol
Entropy at 298.15 K (vibrations below 60 cm^-1 counted as 60): 610.0 J/(mol K)
Rotational constants (GHz): 0.335, 0.183, 0.149